Deprotonation enthalpies (calculated, gas phase, 298.15 K, ±2 kJ/mol):

**C=CCC#CCC=O**

ion formed,atom,deprotonation enthalpy (kJ/mol)
C=CCC#C[CH-]C=O,C,1454

**CC(=O)c1c[nH]c(N)n1**

ion formed,atom,deprotonation enthalpy (kJ/mol)
CC(=O)c1c[n-]c(N)n1,N,1408
CC(=O)c1c[nH]c([NH-])n1,N,1478
[CH2-]C(=O)c1c[nH]c(N)n1,C,1552

**CC(=O)OCCCCCS**

ion formed,atom,deprotonation enthalpy (kJ/mol)
CC(=O)OCCCCC[S-],S,1473
[CH2-]C(=O)OCCCCCS,C,1522